Enthalpies of isomers of C9H15N, calculated (gas phase, 298.15 K, ±1.9 kJ/mol)

{"isomer": "CC(C)(C)Cc1ccc[nH]1", "enthalpy_above_the_lowest_of_these_kj_per_mol": 0.0}
{"isomer": "C1C[C@@H]2CC[C@H]3CC[C@@]23N1", "enthalpy_above_the_lowest_of_these_kj_per_mol": 79.4}
{"isomer": "C1C[C@@H]2C[C@H]3CCN[C@@]23C1", "enthalpy_above_the_lowest_of_these_kj_per_mol": 83.3}
{"isomer": "C#C[C@@H]1NCCCC[C@H]1C", "enthalpy_above_the_lowest_of_these_kj_per_mol": 199.7}
{"isomer": "C1C[C@@H]2[C@@H]3CC[C@@H]3[C@@H]2CN1", "enthalpy_above_the_lowest_of_these_kj_per_mol": 199.7}
{"isomer": "C#CN1CCCCCCC1", "enthalpy_above_the_lowest_of_these_kj_per_mol": 236.6}